**Enthalpies of isomers of C8H15BN2O4 (computed, isolated molecules, 298.15 K, from a machine-learned potential, ±0.2 kcal/mol)**

isomer: relative enthalpy (kcal/mol)
CC(=O)N(B(O)O)[C@@H]1C[C@H]2CCO[C@]21N: 0.0
CC(=O)N(B(O)O)[C@@H]1C[C@H]2CCO[C@@]21N: 33.9
CC(=O)N(B(O)O)[C@@H]1C[C@@H]2CCO[C@@]21N: 4.1